Computed bond lengths and angles (gas phase, atoms numbered as in the SMILES, hydrogens last):

C#C[C@H]1CC(=O)N(C(N)=O)C1

bond	length (Å)
C1#C2	1.205
C2-C3	1.456
C3-C4	1.532
C4-C5	1.513
C5=O6	1.215
C5-N7	1.378
N7-C8	1.413
C8-N9	1.346
C8=O10	1.213
N7-C11	1.460
C11-C3	1.536

angle	value (degrees)
C1-C2-C3	179.0
C2-C3-C4	114.6
C2-C3-C11	113.2
C4-C3-C11	103.0
C3-C4-C5	103.7
C4-C5-O6	126.3
C4-C5-N7	107.4
O6-C5-N7	126.3
C5-N7-C8	127.6
C5-N7-C11	112.9
C8-N7-C11	119.0
N7-C8-N9	114.7
N7-C8-O10	119.6
N9-C8-O10	125.6

C[C@H](C=O)CN

bond	length (Å)
C1-C2	1.529
C2-C3	1.506
C3=O4	1.209
C2-C5	1.518
C5-N6	1.459

angle	value (degrees)
C1-C2-C3	108.6
C1-C2-C5	112.2
C3-C2-C5	112.0
C2-C3-O4	124.9
C2-C5-N6	110.7

C=CC(=C)CCl

bond	length (Å)
C1=C2	1.337
C2-C3	1.462
C3=C4	1.341
C3-C5	1.495
C5-Cl6	1.797

angle	value (degrees)
C1-C2-C3	125.4
C2-C3-C4	120.8
C2-C3-C5	119.5
C4-C3-C5	119.7
C3-C5-Cl6	111.8

C#C/C=C\[C@H](O)S

bond	length (Å)
C1#C2	1.208
C2-C3	1.425
C3=C4	1.339
C4-C5	1.488
C5-O6	1.408
C5-S7	1.826

angle	value (degrees)
C1-C2-C3	178.8
C2-C3-C4	123.8
C3-C4-C5	124.3
C4-C5-O6	107.4
C4-C5-S7	111.4
O6-C5-S7	112.2

COC(=O)/C=C/c1cc2ccc(OC)cc2cn1

bond	length (Å)
C1-O2	1.429
O2-C3	1.345
C3=O4	1.208
C3-C5	1.474
C5=C6	1.338
C6-C7	1.460
C7:C8	1.377
C8:C9	1.410
C9:C10	1.419
C10:C11	1.366
C11:C12	1.419
C12-O13	1.355
O13-C14	1.416
C12:C15	1.374
C15:C16	1.415
C16:C17	1.420
C17:N18	1.307
N18:C7	1.367
C16:C9	1.409

angle	value (degrees)
C1-O2-C3	114.3
O2-C3-O4	123.2
O2-C3-C5	110.8
O4-C3-C5	126.0
C3-C5-C6	119.9
C5-C6-C7	124.2
C6-C7-C8	120.4
C6-C7-N18	117.3
C8-C7-N18	122.3
C7-C8-C9	120.0
C8-C9-C10	123.8
C8-C9-C16	117.7
C10-C9-C16	118.5
C9-C10-C11	120.3